## Vibrations, calculated (isolated molecules, harmonic)

### C#CC[C@H]1CC[C@H](O)CC1, C9H14O

Vibrational wavenumbers, cm⁻¹: 64, 89, 135, 226, 256, 261, 274, 335, 341, 350, 416, 463, 482, 526, 611, 642, 649, 796, 803, 852, 912, 935, 943, 977, 998, 1040, 1074, 1082, 1112, 1121, 1142, 1158, 1205, 1235, 1270, 1284, 1294, 1312, 1344, 1347, 1355, 1365, 1395, 1403, 1411, 1446, 1479, 1489, 1493, 1500, 1510, 2173, 2973, 3006, 3009, 3021, 3023, 3033, 3038, 3069, 3071, 3076, 3088, 3095, 3463, 3840
Zero-point energy: 133.2 kcal/mol
Entropy at 298.15 K (vibrations below 60 cm^-1 counted as 60): 410.3 J/(mol K)
Rotational constants (GHz): 3.309, 0.673, 0.588

### C#CC[C@H]1CC[C@H](OC(F)(F)F)CC1, C10H13F3O

Vibrational wavenumbers, cm⁻¹: 25, 48, 59, 80, 106, 170, 222, 246, 255, 289, 316, 337, 413, 430, 440, 456, 488, 516, 578, 631, 646, 652, 664, 683, 799, 807, 861, 890, 917, 939, 945, 987, 1005, 1044, 1073, 1077, 1105, 1131, 1147, 1176, 1182, 1224, 1242, 1266, 1287, 1297, 1312, 1332, 1344, 1346, 1365, 1368, 1395, 1399, 1410, 1434, 1479, 1490, 1495, 1501, 1513, 2175, 3006, 3010, 3022, 3033, 3041, 3042, 3059, 3073, 3078, 3094, 3100, 3107, 3462
Zero-point energy: 136.7 kcal/mol
Entropy at 298.15 K (vibrations below 60 cm^-1 counted as 60): 483.9 J/(mol K)
Rotational constants (GHz): 2.057, 0.269, 0.254

### C#CC[C@H]1CC[C@H](OC)CC1, C10H16O

Vibrational wavenumbers, cm⁻¹: 58, 62, 92, 116, 193, 216, 226, 268, 296, 325, 339, 404, 436, 476, 492, 512, 602, 641, 648, 797, 801, 855, 910, 935, 942, 958, 1006, 1022, 1052, 1075, 1102, 1128, 1143, 1158, 1177, 1184, 1217, 1239, 1246, 1282, 1292, 1305, 1340, 1347, 1351, 1364, 1394, 1396, 1405, 1418, 1478, 1480, 1488, 1493, 1499, 1502, 1510, 1519, 2173, 2950, 2998, 3004, 3007, 3021, 3032, 3033, 3037, 3058, 3067, 3076, 3086, 3089, 3094, 3135, 3465
Zero-point energy: 150.9 kcal/mol
Entropy at 298.15 K (vibrations below 60 cm^-1 counted as 60): 443.7 J/(mol K)
Rotational constants (GHz): 2.796, 0.511, 0.452

### C#CC[C@H]1CC[C@H](Oc2ccccc2)CC1, C15H18O

Vibrational wavenumbers, cm⁻¹: 29, 41, 71, 91, 92, 161, 207, 234, 246, 270, 280, 335, 340, 412, 419, 422, 456, 478, 516, 545, 596, 612, 632, 644, 652, 704, 763, 797, 804, 833, 835, 863, 899, 913, 938, 944, 977, 981, 995, 1006, 1014, 1041, 1046, 1076, 1079, 1103, 1114, 1130, 1150, 1170, 1178, 1194, 1228, 1242, 1277, 1284, 1289, 1304, 1331, 1342, 1345, 1351, 1361, 1365, 1395, 1398, 1408, 1419, 1479, 1489, 1491, 1495, 1500, 1513, 1532, 1635, 1652, 2174, 3002, 3007, 3009, 3021, 3033, 3038, 3042, 3070, 3076, 3089, 3095, 3098, 3182, 3189, 3204, 3211, 3219, 3462
Zero-point energy: 183.9 kcal/mol
Entropy at 298.15 K (vibrations below 60 cm^-1 counted as 60): 502.2 J/(mol K)
Rotational constants (GHz): 1.509, 0.210, 0.195

### C#CC[C@H]1CC[C@@H](c2ccc(Cl)cc2)CC1, C15H17Cl

Vibrational wavenumbers, cm⁻¹: 28, 32, 62, 68, 130, 155, 177, 213, 227, 271, 330, 344, 349, 369, 374, 415, 448, 454, 486, 523, 536, 610, 642, 642, 650, 710, 732, 795, 800, 813, 838, 840, 886, 912, 940, 944, 960, 966, 981, 1000, 1025, 1034, 1062, 1097, 1109, 1115, 1121, 1142, 1167, 1198, 1210, 1213, 1237, 1264, 1292, 1302, 1308, 1324, 1332, 1352, 1367, 1376, 1385, 1390, 1395, 1407, 1443, 1478, 1487, 1496, 1498, 1507, 1531, 1620, 1646, 2173, 3004, 3021, 3024, 3030, 3032, 3044, 3046, 3067, 3076, 3078, 3084, 3088, 3176, 3177, 3210, 3211, 3463
Zero-point energy: 175.2 kcal/mol
Entropy at 298.15 K (vibrations below 60 cm^-1 counted as 60): 509.9 J/(mol K)
Rotational constants (GHz): 1.269, 0.180, 0.170

### C#CC[C@H]1CC[C@H](c2ccc(Cl)cc2)CC1, C15H17Cl

Vibrational wavenumbers, cm⁻¹: 28, 36, 58, 77, 106, 162, 170, 216, 231, 262, 283, 332, 339, 370, 396, 415, 424, 460, 480, 496, 539, 580, 642, 643, 649, 711, 733, 790, 801, 832, 840, 842, 888, 913, 934, 944, 961, 980, 991, 1001, 1034, 1049, 1078, 1095, 1115, 1121, 1124, 1139, 1168, 1198, 1206, 1235, 1244, 1269, 1288, 1303, 1311, 1323, 1333, 1345, 1356, 1364, 1376, 1395, 1398, 1408, 1443, 1478, 1486, 1490, 1495, 1504, 1531, 1620, 1646, 2173, 3001, 3005, 3005, 3016, 3021, 3026, 3032, 3064, 3074, 3075, 3078, 3084, 3176, 3179, 3209, 3210, 3464
Zero-point energy: 175.0 kcal/mol
Entropy at 298.15 K (vibrations below 60 cm^-1 counted as 60): 512.2 J/(mol K)
Rotational constants (GHz): 1.805, 0.155, 0.152